**Geometry and vibrations (computed, gas phase, Å, at the energy minimum)**

Cc1cc2nn(C)nc2c(S(N)(=O)=O)c1C#N, C9H9N5O2S:

26
Cc1cc2nn(C)nc2c(S(N)(=O)=O)c1C#N C9H9N5O2S
H 1.4332 4.4528 0.2320
C 1.5760 3.6660 0.9634
H 1.1453 3.9622 1.9163
N 1.3593 1.2721 0.7691
H 2.2663 -0.2612 2.2078
C -1.6094 0.6993 -1.1345
C 0.4510 0.4645 0.1790
N 0.9056 2.4764 0.4776
N -0.2034 2.5614 -0.2311
H -2.3521 1.3242 -1.6085
C -0.8710 -2.9054 -0.7064
C -0.5250 1.2672 -0.4392
N -1.1471 -4.0109 -0.9126
O 2.8472 -1.6139 -0.0120
H 1.3055 -1.4540 2.9457
H 2.6270 3.4309 1.0835
H -3.3933 -1.9837 -1.2396
C 0.3857 -0.9451 0.1185
C -2.8316 -1.3361 -1.9118
C -0.6883 -1.4874 -0.5603
H -2.4631 -1.9644 -2.7218
H -3.5058 -0.5905 -2.3250
C -1.6972 -0.6680 -1.1912
N 2.0152 -1.2407 2.2607
S 1.7203 -1.8977 0.8063
O 1.2495 -3.2180 1.0341

Vibrational wavenumbers, cm⁻¹: 39, 44, 61, 98, 119, 138, 151, 170, 205, 232, 266, 274, 292, 295, 353, 370, 389, 416, 460, 474, 487, 493, 514, 576, 588, 644, 665, 671, 697, 735, 793, 796, 870, 886, 908, 976, 1032, 1042, 1069, 1087, 1112, 1146, 1152, 1213, 1216, 1302, 1315, 1373, 1393, 1409, 1428, 1439, 1452, 1484, 1486, 1489, 1494, 1513, 1528, 1592, 1598, 1664, 2276, 3049, 3078, 3117, 3143, 3167, 3199, 3209, 3512, 3640
Zero-point energy: 118.0 kcal/mol
Entropy at 298.15 K (vibrations below 60 cm^-1 counted as 60): 524.1 J/(mol K)
Rotational constants (GHz): 0.598, 0.425, 0.262

N#CCC(=C=O)CB(O)O, C5H6BNO3:

16
N#CCC(=C=O)CB(O)O C5H6BNO3
H -1.5424 -2.9424 -1.1338
O -0.5201 -2.0488 0.8111
C 0.5918 1.7048 0.7461
O -0.9854 -2.2349 -1.4673
H 1.5768 -0.4501 -0.3948
C 0.5929 -0.3728 -0.8632
H 0.7595 -0.3809 -1.9398
C 0.6343 0.8261 1.9203
B -0.3242 -1.6045 -0.4575
C -1.0505 1.4813 -1.0264
H 1.6154 2.0159 0.5284
H 0.0195 2.5970 0.9942
O -1.9666 1.9504 -1.5702
C 0.0002 0.9614 -0.4283
N 0.6664 0.0533 2.7801
H -0.0674 -1.5559 1.5009

Vibrational wavenumbers, cm⁻¹: 32, 54, 72, 126, 144, 180, 271, 312, 349, 362, 455, 507, 550, 577, 624, 674, 684, 785, 810, 841, 923, 940, 1042, 1060, 1128, 1203, 1235, 1247, 1318, 1383, 1426, 1450, 1468, 1470, 2185, 2291, 3043, 3048, 3102, 3113, 3812, 3846
Zero-point energy: 71.7 kcal/mol
Entropy at 298.15 K (vibrations below 60 cm^-1 counted as 60): 426.0 J/(mol K)
Rotational constants (GHz): 1.318, 1.269, 0.740

C[S@@](=O)[C@H](CN)N=O, C3H8N2O2S:

16
C[S@@](=O)[C@H](CN)N=O C3H8N2O2S
C 0.1012 -0.3583 1.5748
S 0.7989 -0.3222 -1.0788
H 0.4841 0.3287 -3.3112
O 1.7884 0.7203 -0.7186
C -0.1692 0.3183 -2.4424
H 0.8635 -1.1454 1.5471
H -0.6762 -0.6981 2.2595
N 0.5877 0.9453 2.0071
H -0.9989 0.7647 0.0796
N -1.5240 -1.2362 -0.1883
H -0.4892 1.3289 -2.1979
H 1.3491 1.2343 1.4042
O -1.5192 -2.2127 0.5239
H -1.0208 -0.3388 -2.6091
C -0.5261 -0.2110 0.2021
H 0.9505 0.8820 2.9481

Vibrational wavenumbers, cm⁻¹: 58, 80, 143, 190, 208, 218, 295, 302, 318, 354, 379, 413, 638, 702, 726, 864, 906, 952, 958, 994, 1077, 1111, 1131, 1146, 1217, 1270, 1334, 1344, 1433, 1456, 1471, 1512, 1576, 1664, 2996, 3046, 3081, 3085, 3156, 3161, 3497, 3590
Zero-point energy: 77.3 kcal/mol
Entropy at 298.15 K (vibrations below 60 cm^-1 counted as 60): 402.7 J/(mol K)
Rotational constants (GHz): 2.006, 1.653, 1.027

CP(C)[C@@]1(S(N)(=O)=O)C[C@@H](NO)[C@@]1(S(C)(=O)=O)S(=O)(=O)C/C=N/O, C9H20N3O8PS3:

44
CP(C)[C@@]1(S(N)(=O)=O)C[C@@H](NO)[C@@]1(S(C)(=O)=O)S(=O)(=O)C/C=N/O C9H20N3O8PS3
H -1.7524 0.3534 2.1749
O 1.5511 1.5071 2.0067
H 1.9132 -1.6948 0.5597
O 3.8029 -0.1451 0.0091
H -3.1710 -1.6667 -3.0115
H -0.9112 1.3546 3.3936
H 2.4044 2.3193 -1.7079
C -3.5165 -1.0240 -0.1321
C 0.6355 -1.7400 -1.1976
H 0.6043 -1.2593 -2.1707
C -2.2436 -1.8803 -2.4787
H -1.1738 2.0020 1.7363
P -2.0796 -0.5869 -1.1908
S 0.5842 0.4520 1.9311
C 1.6490 -1.0453 -0.2783
N -1.6251 -2.0450 2.1216
N 1.9709 4.6463 -0.9703
H -1.4297 -1.7919 -3.1959
H -2.4323 -2.6245 2.3080
H -4.3865 -0.7042 -0.7080
H -3.5075 -0.4464 0.7899
H -0.9989 -1.9374 2.9111
O -1.7211 -3.4849 0.1238
S -0.8109 -2.6362 0.8282
H 3.1985 -1.1972 -1.5476
S 0.4266 1.4242 -0.8948
H -3.6058 -2.0856 0.0849
C -0.5268 -1.2089 -0.2900
C 0.5076 -0.0894 0.1972
C -0.9965 1.1163 2.3341
H 1.9336 6.5038 -1.0118
O 0.3544 0.9685 -2.2504
N 2.8000 -0.4885 -0.9394
H -2.2826 -2.8877 -2.0715
H 0.7166 -2.8194 -1.2919
O 0.7907 -0.7263 2.7273
H 3.9037 -0.8972 0.6089
C 1.7623 3.6722 -0.1774
O 1.7468 5.8637 -0.3218
O -0.6119 2.2567 -0.3588
C 1.9954 2.2995 -0.7014
H 1.4462 3.8213 0.8487
H 2.6436 1.7260 -0.0473
O 0.4423 -3.1736 1.2506

Vibrational wavenumbers, cm⁻¹: 29, 42, 65, 74, 86, 113, 116, 131, 138, 146, 155, 162, 171, 181, 189, 191, 197, 201, 222, 229, 236, 238, 250, 256, 268, 277, 282, 300, 312, 324, 331, 336, 341, 360, 376, 382, 396, 412, 424, 475, 488, 499, 509, 535, 544, 560, 569, 594, 612, 679, 688, 699, 726, 748, 762, 790, 825, 837, 867, 876, 880, 914, 920, 946, 956, 974, 983, 988, 991, 998, 1003, 1035, 1093, 1110, 1114, 1125, 1160, 1176, 1179, 1191, 1208, 1210, 1268, 1273, 1293, 1298, 1314, 1327, 1348, 1358, 1366, 1374, 1392, 1427, 1440, 1449, 1452, 1460, 1466, 1474, 1474, 1481, 1490, 1493, 1567, 1698, 3039, 3041, 3056, 3064, 3099, 3110, 3120, 3124, 3151, 3152, 3168, 3169, 3170, 3182, 3208, 3477, 3499, 3622, 3701, 3842
Zero-point energy: 207.2 kcal/mol
Entropy at 298.15 K (vibrations below 60 cm^-1 counted as 60): 726.5 J/(mol K)
Rotational constants (GHz): 0.312, 0.153, 0.142

CC(=O)Oc1cccc(/C=C/CN(C)C)c1, C13H17NO2:

33
CC(=O)Oc1cccc(/C=C/CN(C)C)c1 C13H17NO2
H 4.7324 -0.9354 3.3006
H 2.4530 -0.7374 3.9406
C -1.4770 2.2807 -0.4722
C -2.2274 -0.0293 -1.7624
H 4.8221 0.7825 2.8672
H -0.3072 -0.8000 -1.2875
H 3.7648 0.4312 0.1995
C 2.9732 0.6103 0.9314
H 5.2447 -0.4661 1.6761
C -0.5770 1.2150 -0.5316
C 1.6449 0.3910 0.2826
H -3.8065 -2.8378 -3.9570
H 0.9655 2.3509 0.4779
C -0.9713 0.0475 -1.1952
C -3.7491 -3.1415 -2.9145
H -1.1838 3.1903 0.0351
N 3.1940 -0.3101 2.0390
H 2.4394 0.9931 3.5388
H 1.2568 -0.1061 2.8031
C -3.5862 -1.9364 -2.0394
H 1.4471 -0.6247 -0.0412
O -2.5336 -1.1874 -2.4747
O -4.2576 -1.6558 -1.0879
H -4.1048 0.9325 -2.1523
C -3.1280 1.0261 -1.7032
C 4.5691 -0.2227 2.4943
H 3.0604 1.6616 1.2563
H -4.6439 -3.6793 -2.6238
H -3.4227 3.0206 -0.9890
C -2.7389 2.1862 -1.0495
C 2.2882 -0.0221 3.1373
H -2.8775 -3.7838 -2.8050
C 0.7370 1.3565 0.1065

Vibrational wavenumbers, cm⁻¹: 16, 20, 48, 53, 68, 85, 91, 111, 144, 226, 254, 266, 275, 281, 316, 327, 356, 392, 436, 448, 460, 522, 538, 584, 604, 623, 685, 698, 772, 799, 827, 875, 889, 906, 926, 972, 987, 994, 1005, 1020, 1034, 1055, 1068, 1070, 1102, 1120, 1130, 1173, 1179, 1185, 1212, 1250, 1254, 1284, 1303, 1306, 1322, 1343, 1357, 1400, 1409, 1442, 1469, 1480, 1483, 1488, 1489, 1492, 1504, 1506, 1518, 1521, 1630, 1657, 1708, 1823, 2918, 2932, 2939, 3046, 3068, 3077, 3085, 3125, 3134, 3138, 3143, 3159, 3179, 3184, 3200, 3204, 3221
Zero-point energy: 173.6 kcal/mol
Entropy at 298.15 K (vibrations below 60 cm^-1 counted as 60): 553.9 J/(mol K)
Rotational constants (GHz): 0.941, 0.202, 0.179